# Enthalpies of homolysis (computed, gas phase, 298.15 K, from a machine-learned potential, ±0.03 eV)

## CC(C)c1ccc2cc(-c3ccccc3)oc2c1

bond	radicals formed	enthalpy of homolysis (eV)
C-C	CC(C)c1ccc2c[c]oc2c1 + [c]1ccccc1	5.544
C-H	CC(C)c1ccc2[c]c(-c3ccccc3)oc2c1 + [H]	5.188
C-H	CC(C)c1[c]c2oc(-c3ccccc3)cc2cc1 + [H]	4.961
C-H	CC(C)c1c[c]c2cc(-c3ccccc3)oc2c1 + [H]	4.907
C-H	CC(C)c1ccc2cc(-c3cc[c]cc3)oc2c1 + [H]	4.901
C-H	CC(C)c1ccc2cc(-c3[c]cccc3)oc2c1 + [H]	4.887
C-H	CC(C)c1ccc2cc(-c3c[c]ccc3)oc2c1 + [H]	4.887
C-H	CC(C)c1[c]cc2cc(-c3ccccc3)oc2c1 + [H]	4.876
C-H	[CH2]C(C)c1ccc2cc(-c3ccccc3)oc2c1 + [H]	4.403
C-C	C[CH]C + [c]1ccc2cc(-c3ccccc3)oc2c1	4.381
C-H	C[C](C)c1ccc2cc(-c3ccccc3)oc2c1 + [H]	3.722
C-C	[CH3] + C[CH]c1ccc2cc(-c3ccccc3)oc2c1	3.253

## FC(F)(F)Oc1cc[nH]c1

bond	radicals formed	enthalpy of homolysis (eV)
C-F	[F] + F[C](F)Oc1cc[nH]c1	5.526
C-H	FC(F)(F)Oc1[c]c[nH]c1 + [H]	5.261
C-H	FC(F)(F)Oc1[c][nH]cc1 + [H]	5.252
C-H	FC(F)(F)Oc1c[c][nH]c1 + [H]	5.179
C-O	[O]C(F)(F)F + [c]1cc[nH]c1	4.940
N-H	FC(F)(F)OC1=C[N]C=C1 + [H]	4.023
C-O	F[C](F)F + [O]c1cc[nH]c1	3.281